## Conformers (computed, isolated molecules, atoms numbered as in the SMILES, hydrogens last, machine-learned potential, ±0.4 kJ/mol)

### CC(=O)c1cccc2c1cnn2C(C)(C)C

| conformer | shape | ΔE (kJ/mol) |
| --- | --- | --- |
| 1 | C1-C2-C4-C5 1°; N11-N12-C13-C14 118° | 0.0 |
| 2 | C1-C2-C4-C5 1°; N11-N12-C13-C14 179° | 4.0 |
| 3 | C1-C2-C4-C5 -178°; N11-N12-C13-C14 120° | 6.2 |

### CC(=O)c1cccc2cc(Br)c(O/C(=C/O)C(C)(C)C)cc12

| conformer | shape | ΔE (kJ/mol) |
| --- | --- | --- |
| 1 | C1-C2-C4-C5 20°; C10-C12-O13-C14 170°; C12-O13-C14-C15 100°; C14-C15-O16-H31 4°; O13-C14-C17-C18 8° | 0.0 |
| 2 | C1-C2-C4-C5 -19°; C10-C12-O13-C14 167°; C12-O13-C14-C15 85°; C14-C15-O16-H31 167°; O13-C14-C17-C18 56° | 1.0 |
| 3 | C1-C2-C4-C5 -16°; C10-C12-O13-C14 -177°; C12-O13-C14-C15 -86°; C14-C15-O16-H31 -175°; O13-C14-C17-C18 -58° | 1.7 |
| 4 | C1-C2-C4-C5 136°; C10-C12-O13-C14 170°; C12-O13-C14-C15 84°; C14-C15-O16-H31 -2°; O13-C14-C17-C18 -178° | 8.0 |
| 5 | C1-C2-C4-C5 21°; C10-C12-O13-C14 83°; C12-O13-C14-C15 15°; C14-C15-O16-H31 -174°; O13-C14-C17-C18 4° | 11.4 |

### CC(=O)c1cccc2cc(Br)c(O/C(=C\O)C(C)(C)C)cc12

| conformer | shape | ΔE (kJ/mol) |
| --- | --- | --- |
| 1 | C1-C2-C4-C5 22°; C10-C12-O13-C14 169°; C12-O13-C14-C15 88°; C14-C15-O16-H31 7°; O13-C14-C17-C18 61° | 0.0 |
| 2 | C1-C2-C4-C5 19°; C10-C12-O13-C14 172°; C12-O13-C14-C15 89°; C14-C15-O16-H31 6°; O13-C14-C17-C18 -177° | 0.0 |

### CC(=O)c1cccc2nc3c(cc12)[C@@H](C#N)CCC3

| conformer | shape | ΔE (kJ/mol) |
| --- | --- | --- |
| 1 | C1-C2-C4-C5 19° | 0.0 |
| 2 | C1-C2-C4-C5 -9° | 2.8 |
| 3 | C1-C2-C4-C5 140° | 8.7 |
| 4 | C1-C2-C4-C5 -142° | 10.7 |